# Bond lengths and angles (computed, gas phase, atoms numbered as in the SMILES, hydrogens last)

## O/N=C\[C@H](CNc1ccccc1)Oc1nnn[nH]1

bond: length (Å)
O1-N2: 1.400
N2=C3: 1.275
C3-C4: 1.497
C4-C5: 1.536
C5-N6: 1.450
N6-C7: 1.404
C7:C8: 1.399
C8:C9: 1.389
C9:C10: 1.392
C10:C11: 1.391
C11:C12: 1.390
C4-O13: 1.444
O13-C14: 1.324
C14:N15: 1.308
N15:N16: 1.369
N16:N17: 1.284
N17:N18: 1.352
C12:C7: 1.397
N18:C14: 1.337

angle: value (degrees)
O1-N2-C3: 110.8
N2-C3-C4: 125.6
C3-C4-C5: 112.4
C3-C4-O13: 103.8
C5-C4-O13: 111.1
C4-C5-N6: 114.2
C5-N6-C7: 119.1
N6-C7-C8: 120.9
N6-C7-C12: 120.4
C8-C7-C12: 118.7
C7-C8-C9: 120.4
C8-C9-C10: 120.8
C9-C10-C11: 119.0
C10-C11-C12: 120.5

## C=CCCOC(=O)Cc1ccc(OC)cc1

bond: length (Å)
C1=C2: 1.331
C2-C3: 1.497
C3-C4: 1.520
C4-O5: 1.438
O5-C6: 1.342
C6=O7: 1.206
C6-C8: 1.508
C8-C9: 1.510
C9:C10: 1.389
C10:C11: 1.394
C11:C12: 1.392
C12-O13: 1.360
O13-C14: 1.414
C12:C15: 1.395
C15:C16: 1.384
C16:C9: 1.396

angle: value (degrees)
C1-C2-C3: 124.0
C2-C3-C4: 112.6
C3-C4-O5: 111.0
C4-O5-C6: 115.4
O5-C6-O7: 124.2
O5-C6-C8: 111.1
O7-C6-C8: 124.7
C6-C8-C9: 108.9
C8-C9-C10: 120.4
C8-C9-C16: 121.1
C10-C9-C16: 118.4
C9-C10-C11: 121.4
C10-C11-C12: 119.4
C11-C12-O13: 124.4

## CC(C)(C)c1cc(CN)c2sccc2c1OC(=O)c1[nH]cnc1F

bond: length (Å)
C1-C2: 1.530
C2-C3: 1.535
C2-C4: 1.535
C2-C5: 1.532
C5:C6: 1.413
C6:C7: 1.385
C7-C8: 1.507
C8-N9: 1.464
C7:C10: 1.398
C10:S11: 1.734
S11:C12: 1.728
C12:C13: 1.356
C13:C14: 1.435
C14:C15: 1.400
C15-O16: 1.399
O16-C17: 1.349
C17=O18: 1.205
C17-C19: 1.452
C19:N20: 1.379
N20:C21: 1.344
C21:N22: 1.324
N22:C23: 1.342
C23-F24: 1.314
C15:C5: 1.387
C23:C19: 1.377
C14:C10: 1.401

angle: value (degrees)
C1-C2-C3: 107.1
C1-C2-C4: 107.5
C1-C2-C5: 111.5
C3-C2-C4: 109.9
C3-C2-C5: 110.9
C4-C2-C5: 109.9
C2-C5-C6: 121.2
C2-C5-C15: 122.6
C6-C5-C15: 116.2
C5-C6-C7: 124.1
C6-C7-C8: 121.6
C6-C7-C10: 117.0
C8-C7-C10: 121.4
C7-C8-N9: 115.3

## O=C1N[C@H]([SiH3])[C@H]1S

bond: length (Å)
O1=C2: 1.200
C2-N3: 1.365
N3-C4: 1.477
C4-Si5: 1.883
C4-C6: 1.559
C6-S7: 1.802
C6-C2: 1.539

angle: value (degrees)
O1-C2-N3: 133.8
O1-C2-C6: 134.7
N3-C2-C6: 91.5
C2-N3-C4: 95.9
N3-C4-Si5: 114.6
N3-C4-C6: 86.6
Si5-C4-C6: 116.3
C4-C6-S7: 114.0
C4-C6-C2: 86.0
S7-C6-C2: 113.6

## O=C1N[C@H]([SiH3])[C@@H]1S

bond: length (Å)
O1=C2: 1.200
C2-N3: 1.365
N3-C4: 1.481
C4-Si5: 1.890
C4-C6: 1.560
C6-S7: 1.804
C6-C2: 1.540

angle: value (degrees)
O1-C2-N3: 133.8
O1-C2-C6: 134.5
N3-C2-C6: 91.6
C2-N3-C4: 95.4
N3-C4-Si5: 114.7
N3-C4-C6: 86.6
Si5-C4-C6: 118.2
C4-C6-S7: 118.8
C4-C6-C2: 85.6
S7-C6-C2: 113.7

## Oc1c(Cl)nnnc1Cl

bond: length (Å)
O1-C2: 1.331
C2:C3: 1.391
C3-Cl4: 1.707
C3:N5: 1.324
N5:N6: 1.321
N6:N7: 1.321
N7:C8: 1.321
C8-Cl9: 1.720
C8:C2: 1.388

angle: value (degrees)
O1-C2-C3: 121.7
O1-C2-C8: 125.2
C3-C2-C8: 113.1
C2-C3-Cl4: 119.9
C2-C3-N5: 122.4
Cl4-C3-N5: 117.7
C3-N5-N6: 120.5
N5-N6-N7: 120.9
N6-N7-C8: 119.5
N7-C8-Cl9: 117.9
N7-C8-C2: 123.6
Cl9-C8-C2: 118.5